Bond dissociation enthalpy by substituent, calculated (isolated molecules, 298.15 K, ±2 kJ/mol)

substituent: molecule, product, bond dissociation enthalpy (kJ/mol)
aminomethyl: CS(=O)(=O)CNC(=O)CCN, CS(=O)(=O)[CH]NC(=O)CCN + [H], 390.3
methoxy: COCC(=O)NCS(C)(=O)=O, COCC(=O)N[CH]S(C)(=O)=O + [H], 390.7
methoxycarbonyl: COC(=O)CC(=O)NCS(C)(=O)=O, COC(=O)CC(=O)N[CH]S(C)(=O)=O + [H], 392.0
dimethylamino: CN(C)CC(=O)NCS(C)(=O)=O, CN(C)CC(=O)N[CH]S(C)(=O)=O + [H], 392.2
chloro: CS(=O)(=O)CNC(=O)CCl, CS(=O)(=O)[CH]NC(=O)CCl + [H], 392.2
isopropyl: CC(C)CC(=O)NCS(C)(=O)=O, CC(C)CC(=O)N[CH]S(C)(=O)=O + [H], 392.6
acetoxy: CC(=O)OCC(=O)NCS(C)(=O)=O, CC(=O)OCC(=O)N[CH]S(C)(=O)=O + [H], 396.7
methylsulfonyl: CS(=O)(=O)CNC(=O)CS(C)(=O)=O, CS(=O)(=O)[CH]NC(=O)CS(C)(=O)=O + [H], 406.0

carbamoyl: CS(=O)(=O)c1cccc(S(=O)(=O)NCC(N)=O)c1, CS(=O)(=O)c1[c]c(S(=O)(=O)NCC(N)=O)ccc1 + [H], 479.2
ethynyl: C#CCNS(=O)(=O)c1cccc(S(C)(=O)=O)c1, C#CCNS(=O)(=O)c1[c]c(S(C)(=O)=O)ccc1 + [H], 480.0
vinyl: C=CCNS(=O)(=O)c1cccc(S(C)(=O)=O)c1, C=CCNS(=O)(=O)c1[c]c(S(C)(=O)=O)ccc1 + [H], 481.4
ethyl: CCCNS(=O)(=O)c1cccc(S(C)(=O)=O)c1, CCCNS(=O)(=O)c1[c]c(S(C)(=O)=O)ccc1 + [H], 481.6
mercapto: CS(=O)(=O)c1cccc(S(=O)(=O)NCS)c1, CS(=O)(=O)c1[c]c(S(=O)(=O)NCS)ccc1 + [H], 481.9
H: CNS(=O)(=O)c1cccc(S(C)(=O)=O)c1, CNS(=O)(=O)c1[c]c(S(C)(=O)=O)ccc1 + [H], 482.0
bromo: CS(=O)(=O)c1cccc(S(=O)(=O)NCBr)c1, CS(=O)(=O)c1[c]c(S(=O)(=O)NCBr)ccc1 + [H], 482.1
amino: CS(=O)(=O)c1cccc(S(=O)(=O)NCN)c1, CS(=O)(=O)c1[c]c(S(=O)(=O)NCN)ccc1 + [H], 482.6

cyano: N#CCNC[N+](=O)[O-], [CH2]C#N + [NH]C[N+](=O)[O-], 314.9
dimethylamino: CN(C)CNC[N+](=O)[O-], [CH2]N(C)C + [NH]C[N+](=O)[O-], 339.1
H: CNC[N+](=O)[O-], [CH3] + [NH]C[N+](=O)[O-], 356.1
nitro: O=[N+]([O-])CNC[N+](=O)[O-], [CH2][N+](=O)[O-] + [NH]C[N+](=O)[O-], 356.2
methyl: CCNC[N+](=O)[O-], [CH2]C + [NH]C[N+](=O)[O-], 360.3
methoxy: COCNC[N+](=O)[O-], [CH2]OC + [NH]C[N+](=O)[O-], 364.0
tert-butyl: CC(C)(C)CNC[N+](=O)[O-], [CH2]C(C)(C)C + [NH]C[N+](=O)[O-], 364.1
benzyl: O=[N+]([O-])CNCCc1ccccc1, [NH]C[N+](=O)[O-] + [CH2]Cc1ccccc1, 366.6